# Computed conformers of NNC[C@@H]1CCSC[C@H](C(=O)N[C@@H]2CC[C@@H](NC(F)(F)F)C2)C1 (isolated molecules, atoms numbered as in the SMILES, hydrogens last, ±0.4 kJ/mol)

conformer	shape	energy above the lowest (kJ/mol)
1	H24-N1-N2-C3 31°; N1-N2-C3-C4 -180°; N2-C3-C4-C5 70°; C8-C9-C10-O11 -55°; C9-C10-N12-C13 176°	0.00
2	H24-N1-N2-C3 -86°; N1-N2-C3-C4 77°; N2-C3-C4-C5 -173°; C8-C9-C10-O11 -45°; C9-C10-N12-C13 176°	2.23
3	H24-N1-N2-C3 -157°; N1-N2-C3-C4 176°; N2-C3-C4-C5 64°; C8-C9-C10-O11 116°; C9-C10-N12-C13 176°	2.87
4	H24-N1-N2-C3 85°; N1-N2-C3-C4 75°; N2-C3-C4-C5 -173°; C8-C9-C10-O11 -69°; C9-C10-N12-C13 180°	6.64
5	H24-N1-N2-C3 33°; N1-N2-C3-C4 -173°; N2-C3-C4-C5 -165°; C8-C9-C10-O11 127°; C9-C10-N12-C13 -179°	10.32